A distorted molecule: calculated forces (eV/Å, ±0.009) and positions (Å); atoms in the order of the SMILES, hydrogens last

N#CC[C@H]1N[C@H]1C1CC1:

Energy above the relaxed shape: 0.455 eV

atom Fx Fy Fz x y z
N1 1.080 2.301 0.349 -3.030 -1.918 0.673
C2 -1.572 -3.393 -0.465 -2.490 -0.874 0.785
C3 -1.226 2.714 0.660 -1.760 0.352 0.801
C4 2.083 0.202 0.983 -1.291 0.738 -0.572
N5 -0.362 -1.519 1.347 -0.077 1.636 -0.569
C6 -0.178 -0.053 -3.062 0.025 0.234 -1.015
C7 0.008 -0.745 -0.001 0.866 -0.732 -0.282
C8 -0.428 -1.400 2.301 1.543 -0.337 0.986
C9 1.979 0.056 -1.501 2.342 -0.508 -0.222
H10 0.076 0.034 0.017 -0.926 0.282 1.489
H11 1.126 -1.384 -0.374 -2.463 1.196 1.177
H12 -1.040 0.021 -0.847 -2.007 0.978 -1.296
H13 -0.100 0.783 -1.007 -0.102 2.224 -1.359
H14 -0.069 0.245 1.941 0.096 0.098 -2.165
H15 -0.238 0.451 0.082 0.601 -1.786 -0.392
H16 0.049 0.439 0.025 1.344 0.646 1.355
H17 -0.027 1.019 -1.067 1.610 -1.122 1.795
H18 -0.833 0.872 0.137 3.029 -1.385 -0.314
H19 -0.325 -0.644 0.485 2.732 0.397 -0.730